**Calculated reaction enthalpies from bond strengths (gas phase, 298.15 K, bond dissociation enthalpies in kcal/mol, machine-learned potential, ±0.6 kcal/mol)**

CC(C)(C)c1cccc(CN)c1 + chloromethane (CCl) -> methane (C) + CC(C)(C)c1cccc(C(N)Cl)c1: ΔH -10.3 kcal/mol
  broken: H-C in CC(C)(C)c1cccc(CN)c1 80.3, C-Cl in chloromethane (CCl) 83.6
  formed: H-C in methane (C) 104.7, C-Cl in CC(C)(C)c1cccc(C(N)Cl)c1 69.5

CC(C)c1cccc(C(C)C)c1 + chloromethane (CCl) -> methane (C) + CC(C)c1cccc(C(C)(C)Cl)c1: ΔH -7.2 kcal/mol
  broken: H-C in CC(C)c1cccc(C(C)C)c1 86.9, C-Cl in chloromethane (CCl) 83.6
  formed: H-C in methane (C) 104.7, C-Cl in CC(C)c1cccc(C(C)(C)Cl)c1 73.0